Electron affinities of radicals (computed, isolated molecules, 298.15 K, ±0.5 kcal/mol)

{"radical": "[NH]c1cc(N)cc(Br)n1", "anion": "[NH-]c1cc(N)cc(Br)n1", "electron_affinity_kcal_per_mol": 54.1}
{"radical": "[NH]c1cc(N)nc(Br)c1", "anion": "[NH-]c1cc(N)nc(Br)c1", "electron_affinity_kcal_per_mol": 59.0}
{"radical": "N#C[CH]C=O", "anion": "N#C[CH-]C=O", "electron_affinity_kcal_per_mol": 69.1}